Calculated electron affinities of radicals (gas phase, 298.15 K, ±1.9 kJ/mol):

radical: anion; electron affinity (kJ/mol)
NC[CH]C(=O)O: NC[CH-]C(=O)O; 182
CSc1c(F)cc(S)cc1C(=O)C(=O)N[NH]: CSc1c(F)cc(S)cc1C(=O)C(=O)N[NH-]; 197
CSc1c(F)cc(S)cc1C(=O)C(=O)[N]N: CSc1c(F)cc(S)cc1C(=O)C(=O)[N-]N; 242
[O]CNC(=O)OCF: O=C(NC[O-])OCF; 258
CSc1c(F)cc([S])cc1C(=O)C(=O)NN: CSc1c(F)cc([S-])cc1C(=O)C(=O)NN; 288
O=C([N]CO)OCF: O=C([N-]CO)OCF; 324
NCCC([O])=O: NCCC(=O)[O-]; 341